## Isomers, computed (isolated molecules, 298.15 K)

### C21H32N2O (±0.3 kcal/mol)

{"isomer": "c1ccc2c(c1)CCC[C@H](CN[C@@H]1CC[C@H]3CCOC[C@@H]3N1)CC2", "delta_h_relative_to_the_lowest_isomer_listed_kcal_per_mol": 0.0}
{"isomer": "c1ccc2c(c1)CCC[C@H](CN[C@@H]1CC[C@H]3CCOC[C@H]3N1)CC2", "delta_h_relative_to_the_lowest_isomer_listed_kcal_per_mol": 2.7}
{"isomer": "c1ccc2c(c1)CCC[C@H](CN[C@H]1CC[C@@H]3CCOC[C@@H]3N1)CC2", "delta_h_relative_to_the_lowest_isomer_listed_kcal_per_mol": 3.6}
{"isomer": "c1ccc2c(c1)CCC[C@H](CN[C@H]1CC[C@@H]3CCOC[C@H]3N1)CC2", "delta_h_relative_to_the_lowest_isomer_listed_kcal_per_mol": 1.2}

### C3H5FO2 (±0.16 kcal/mol)

{"isomer": "OOC/C=C/F", "delta_h_relative_to_the_lowest_isomer_listed_kcal_per_mol": 0.0}
{"isomer": "OOC/C=C\\F", "delta_h_relative_to_the_lowest_isomer_listed_kcal_per_mol": 0.6}